Reaction enthalpies from bond strengths (computed, gas phase, 298.15 K, bond dissociation enthalpies in kJ/mol, from a machine-learned potential, ±3 kJ/mol)

CC(=O)CC=Cc1cccc(C(N)=O)c1 + OO (hydrogen peroxide) → CC(=O)CC=Cc1cccc(O)c1 + NC(=O)O; broken C-C in CC(=O)CC=Cc1cccc(C(N)=O)c1 430, O-O in OO (hydrogen peroxide) 210; formed C-O in CC(=O)CC=Cc1cccc(O)c1 467, C-O in NC(=O)O 457; ΔH 640 - 924 = -284 kJ/mol

CC(=O)CC=Cc1cccc(S(C)(=O)=O)c1 + OO (hydrogen peroxide) → CO (methanol) + CS(=O)(=O)c1cccc(C=CCC(=O)O)c1; broken C-C in CC(=O)CC=Cc1cccc(S(C)(=O)=O)c1 355, O-O in OO (hydrogen peroxide) 210; formed C-O in CO (methanol) 384, C-O in CS(=O)(=O)c1cccc(C=CCC(=O)O)c1 457; ΔH 565 - 841 = -276 kJ/mol

CC(=O)CC=Cc1cccc([N+](=O)[O-])c1 + ClCl (chlorine) → CC(=O)Cl (acetyl chloride) + O=[N+]([O-])c1cccc(C=CCCl)c1; broken C-C in CC(=O)CC=Cc1cccc([N+](=O)[O-])c1 270, Cl-Cl in ClCl (chlorine) 242; formed C-Cl in CC(=O)Cl (acetyl chloride) 352, C-Cl in O=[N+]([O-])c1cccc(C=CCCl)c1 271; ΔH 512 - 623 = -111 kJ/mol